Distorted molecules: computed positions (Å), relaxed positions (Å), forces (kcal/mol/Å, ±0.2) and work on the way back, half of force times distance (kcal/mol); atoms in the order of the SMILES, hydrogens last

N#CCCOC(=S)Cc1ccc(Cl)cc1:

25
positions, relaxed positions, forces, work
N -1.671 2.349 1.570 -1.671 2.349 1.570 0.2 0.2 1.2 0.0
C -1.826 2.121 0.448 -1.826 2.121 0.448 -0.1 -0.2 -1.5 0.0
C -2.035 1.800 -0.964 -2.035 1.800 -0.964 0.0 -0.2 0.4 0.0
C -2.736 0.461 -1.134 -2.736 0.461 -1.134 -1.9 -1.0 -0.1 0.0
O -1.947 -0.582 -0.556 -1.947 -0.582 -0.556 -10.2 9.0 -4.0 0.0
C -0.952 -1.114 -1.273 -0.952 -1.114 -1.273 -11.3 16.2 3.2 0.0
S -0.608 -0.791 -2.832 -0.608 -0.791 -2.832 1.0 -2.9 2.6 0.0
C -0.178 -1.941 -0.328 -0.130 -2.016 -0.390 62.3 -76.2 -74.8 6.7
C 0.914 -1.178 0.313 0.914 -1.178 0.313 -0.6 18.5 18.0 0.0
C 2.210 -1.106 -0.190 2.210 -1.106 -0.190 -1.3 -2.9 -2.9 0.0
C 3.163 -0.296 0.414 3.163 -0.296 0.414 -0.2 -0.2 0.1 0.0
C 2.804 0.456 1.524 2.804 0.456 1.524 -0.2 0.1 0.1 0.0
Cl 3.983 1.476 2.276 3.983 1.476 2.276 0.3 0.1 0.0 0.0
C 1.516 0.408 2.039 1.516 0.408 2.039 -1.2 0.1 1.6 0.0
C 0.576 -0.414 1.430 0.576 -0.414 1.430 7.1 4.5 3.2 0.0
H -2.638 2.584 -1.422 -2.638 2.584 -1.422 -0.2 0.2 0.0 0.0
H -1.073 1.778 -1.474 -1.073 1.778 -1.474 0.4 0.1 0.0 0.0
H -3.675 0.436 -0.590 -3.675 0.436 -0.590 -0.1 0.3 -0.1 0.0
H -2.899 0.257 -2.191 -2.899 0.257 -2.191 -0.1 0.2 0.4 0.0
H -0.787 -2.492 0.335 -0.787 -2.492 0.335 -18.6 -3.1 20.8 0.0
H 0.345 -2.773 -1.007 0.345 -2.773 -1.007 -24.5 37.1 31.7 0.0
H 2.478 -1.683 -1.066 2.478 -1.683 -1.066 -0.4 0.1 0.2 0.0
H 4.171 -0.241 0.029 4.171 -0.241 0.029 -0.6 -0.2 0.2 0.0
H 1.248 1.010 2.894 1.248 1.010 2.894 0.5 0.1 -0.1 0.0
H -0.432 -0.444 1.820 -0.432 -0.444 1.820 -0.1 0.2 -0.3 0.0

Sum of the work: 6.7 kcal/mol. Energy above the relaxed shape: 7.2 kcal/mol

C=C[C@H]1C[C@@H]1/C=C\SC:

21
positions, relaxed positions, forces, work
C 3.666 0.487 -0.482 3.666 0.487 -0.482 0.5 0.8 0.4 0.0
C 2.739 -0.466 -0.563 2.739 -0.466 -0.563 -0.9 -0.3 0.5 0.0
C 1.719 -0.763 0.467 1.719 -0.763 0.467 0.8 -0.1 -0.7 0.0
C 1.391 0.203 1.558 1.391 0.203 1.558 -0.3 -0.4 0.3 0.0
C 0.399 -0.005 0.439 0.399 -0.005 0.439 -0.2 0.0 -0.1 0.0
C -0.849 -0.731 0.705 -0.849 -0.731 0.705 0.2 -0.1 0.2 0.0
C -2.000 -0.570 0.041 -2.000 -0.570 0.041 0.5 0.2 -0.5 0.0
S -2.204 0.502 -1.330 -2.204 0.502 -1.330 0.4 -1.2 1.5 0.0
C -3.978 0.789 -1.207 -3.978 0.789 -1.207 35.6 -81.1 112.5 0.0
H 4.357 0.661 -1.293 4.357 0.661 -1.293 0.2 0.0 -0.2 0.0
H 3.762 1.115 0.394 3.762 1.115 0.394 -0.2 -0.3 -0.3 0.0
H 2.692 -1.079 -1.457 2.692 -1.079 -1.457 0.0 0.0 -0.1 0.0
H 1.615 -1.812 0.714 1.615 -1.812 0.714 -0.1 0.0 0.1 0.0
H 1.913 1.146 1.583 1.913 1.146 1.583 0.1 0.4 0.0 0.0
H 1.133 -0.202 2.526 1.133 -0.202 2.526 0.0 0.0 0.1 0.0
H 0.343 0.788 -0.294 0.343 0.788 -0.294 0.1 0.1 -0.1 0.0
H -0.824 -1.470 1.498 -0.824 -1.470 1.498 -0.1 0.0 0.1 0.0
H -2.870 -1.158 0.304 -2.870 -1.158 0.304 -0.1 0.0 0.0 0.0
H -4.223 1.315 -0.288 -4.223 1.315 -0.288 0.6 -1.6 1.6 0.0
H -4.521 -0.153 -1.256 -4.521 -0.153 -1.256 0.9 -0.7 2.0 0.0
H -4.224 1.330 -1.956 -4.258 1.404 -2.059 -38.0 84.4 -117.3 9.8

Sum of the work: 9.8 kcal/mol. Energy above the relaxed shape: 8.6 kcal/mol

CC(=O)[C@H](O)CC(=O)CCCO:

26
positions, relaxed positions, forces, work
C -3.087 1.241 -0.535 -3.092 1.276 -0.535 11.6 15.8 -0.2 0.2
C -2.289 0.314 -1.408 -2.303 0.337 -1.397 -9.0 23.3 5.0 0.4
O -2.711 -0.762 -1.742 -2.713 -0.755 -1.730 0.4 -16.6 -5.0 -0.1
C -0.959 0.810 -1.964 -0.947 0.794 -1.925 17.0 -23.1 34.6 1.0
O -0.355 -0.250 -2.658 -0.346 -0.248 -2.646 -4.1 -2.2 -6.5 -0.1
C 0.012 1.243 -0.821 0.011 1.266 -0.834 -10.0 1.4 -7.5 0.1
C 0.325 0.083 0.138 0.307 0.121 0.112 -20.2 38.2 -32.2 1.3
O -0.577 -0.343 0.815 -0.586 -0.329 0.804 -6.3 -13.4 13.7 -0.1
C 1.701 -0.427 0.065 1.703 -0.440 0.093 17.3 -16.4 20.7 0.4
C 1.920 -1.586 1.022 1.928 -1.603 1.046 44.7 -22.4 -8.0 0.3
C 2.259 -1.165 2.438 2.237 -1.156 2.466 -34.8 -10.5 1.0 0.3
O 1.316 -0.218 2.925 1.311 -0.207 2.964 -3.3 0.7 4.8 0.1
H -4.131 0.972 -0.560 -4.141 0.999 -0.563 -3.9 -3.2 2.2 0.0
H -2.967 2.284 -0.869 -2.965 2.309 -0.856 -1.5 -7.3 0.1 -0.1
H -2.692 1.214 0.485 -2.724 1.187 0.486 -3.4 -4.6 -3.1 0.1
H -1.153 1.660 -2.596 -1.155 1.644 -2.590 -2.1 9.5 -9.4 -0.1
H -1.038 -0.948 -2.686 -1.020 -0.941 -2.696 5.3 5.0 -1.0 0.1
H -0.413 2.081 -0.264 -0.432 2.084 -0.264 -1.4 -3.5 2.0 0.0
H 0.912 1.610 -1.292 0.922 1.627 -1.310 7.0 0.4 -3.7 0.1
H 1.852 -0.737 -0.969 1.877 -0.729 -0.948 2.2 3.7 -2.5 0.0
H 2.397 0.388 0.312 2.394 0.383 0.296 -4.0 -1.4 -7.4 0.1
H 1.061 -2.223 1.026 1.041 -2.240 1.044 -14.5 -8.9 -0.3 0.2
H 2.784 -2.236 0.671 2.761 -2.213 0.692 -21.7 17.1 5.4 0.5
H 2.313 -2.046 3.102 2.288 -2.029 3.123 -0.2 6.3 -6.1 0.0
H 3.194 -0.673 2.450 3.210 -0.664 2.495 24.8 12.8 2.4 0.3
H 0.423 -0.493 2.666 0.434 -0.475 2.672 10.1 -0.6 0.9 0.1

Sum of the work: 5.0 kcal/mol. Energy above the relaxed shape: 5.0 kcal/mol

C[C@H](C=O)CC(N)=O:

17
positions, relaxed positions, forces, work
C 0.077 1.500 0.921 0.080 1.468 0.946 -38.5 -23.0 140.5 2.1
C 0.170 0.010 1.013 0.240 -0.052 1.002 82.6 -10.5 -4.3 3.2
C 1.655 -0.404 0.603 1.633 -0.426 0.571 -52.4 -48.7 -70.5 2.2
O 1.854 -1.247 -0.316 1.912 -1.238 -0.281 6.4 54.0 64.3 1.6
C -0.884 -0.759 0.369 -0.855 -0.814 0.251 113.9 -25.6 -154.0 11.4
C -1.084 -0.251 -1.185 -1.148 -0.236 -1.121 -120.2 28.9 164.0 9.3
N -0.364 -0.638 -2.103 -0.295 -0.614 -2.105 209.2 -72.2 -173.2 6.5
O -2.070 0.407 -1.409 -2.084 0.521 -1.313 -37.6 42.2 -0.5 2.6
H 0.132 1.868 0.011 0.144 1.830 -0.080 4.3 39.1 -100.8 3.9
H -0.930 1.781 1.420 -0.894 1.756 1.335 38.9 -0.6 -21.2 1.6
H 0.900 1.853 1.559 0.849 1.964 1.536 -8.4 12.9 -6.3 1.0
H 0.275 -0.274 2.037 0.196 -0.349 2.057 -11.3 -0.2 28.5 0.7
H 2.448 0.102 1.163 2.440 0.107 1.107 7.0 -3.8 -2.3 0.0
H -1.715 -0.776 0.860 -1.783 -0.740 0.812 -119.5 7.8 57.4 2.8
H -0.572 -1.783 0.150 -0.573 -1.863 0.168 3.8 -5.3 17.0 0.4
H -0.368 -0.053 -3.084 -0.400 -0.188 -3.008 -5.6 -51.9 80.7 6.7
H 0.565 -1.275 -1.863 0.539 -1.126 -1.879 -72.5 57.1 -19.1 5.3

Sum of the work: 61.5 kcal/mol. Energy above the relaxed shape: 61.3 kcal/mol